Calculated effects of one substituent (gas phase, 298.15 K, from a machine-learned potential, ±2 kJ/mol):

**Bond dissociation enthalpy**

substituent,molecule,product,bond dissociation enthalpy (kJ/mol)
methoxy,CCc1cccc(OC)c1,C[CH]c1cccc(OC)c1 + [H],364.7
tert-butyl,CCc1cccc(C(C)(C)C)c1,C[CH]c1cccc(C(C)(C)C)c1 + [H],365.3
methyl,CCc1cccc(C)c1,C[CH]c1cccc(C)c1 + [H],365.4
isopropyl,CCc1cccc(C(C)C)c1,C[CH]c1cccc(C(C)C)c1 + [H],365.6
aminomethyl,CCc1cccc(CN)c1,C[CH]c1cccc(CN)c1 + [H],365.6
ethyl,CCc1cccc(CC)c1,C[CH]c1cccc(CC)c1 + [H],365.8
hydroxy,CCc1cccc(O)c1,C[CH]c1cccc(O)c1 + [H],365.8
mercapto,CCc1cccc(S)c1,C[CH]c1cccc(S)c1 + [H],365.8
methylthio,CCc1cccc(SC)c1,C[CH]c1cccc(SC)c1 + [H],365.8
phenyl,CCc1cccc(-c2ccccc2)c1,C[CH]c1cccc(-c2ccccc2)c1 + [H],365.9
benzyl,CCc1cccc(Cc2ccccc2)c1,C[CH]c1cccc(Cc2ccccc2)c1 + [H],365.9
chloro,CCc1cccc(Cl)c1,C[CH]c1cccc(Cl)c1 + [H],366.2
ethynyl,C#Cc1cccc(CC)c1,C#Cc1cccc([CH]C)c1 + [H],366.4
acetoxy,CCc1cccc(OC(C)=O)c1,C[CH]c1cccc(OC(C)=O)c1 + [H],366.4
acetyl,CCc1cccc(C(C)=O)c1,C[CH]c1cccc(C(C)=O)c1 + [H],366.6
methylsulfonyl,CCc1cccc(S(C)(=O)=O)c1,C[CH]c1cccc(S(C)(=O)=O)c1 + [H],366.7
nitro,CCc1cccc([N+](=O)[O-])c1,C[CH]c1cccc([N+](=O)[O-])c1 + [H],366.9
bromo,CCc1cccc(Br)c1,C[CH]c1cccc(Br)c1 + [H],366.9
formyl,CCc1cccc(C=O)c1,C[CH]c1cccc(C=O)c1 + [H],366.9
dimethylamino,CCc1cccc(N(C)C)c1,C[CH]c1cccc(N(C)C)c1 + [H],367.2

**Hydrolysis of the C(=O)-O bond with O**

substituent,molecule,product,reaction enthalpy (kJ/mol)
sulfooxy,N#CCOC(=O)COS(=O)(=O)O,N#CCO + O=C(O)COS(=O)(=O)O,3.9
nitro,N#CCOC(=O)C[N+](=O)[O-],N#CCO + O=C(O)C[N+](=O)[O-],5.3
trifluoromethyl,N#CCOC(=O)CC(F)(F)F,N#CCO + O=C(O)CC(F)(F)F,5.9
hydroxy,N#CCOC(=O)CO,N#CCO + O=C(O)CO,6.1
acetamido,CC(=O)NCC(=O)OCC#N,CC(=O)NCC(=O)O + N#CCO,6.5
fluoro,N#CCOC(=O)CF,N#CCO + O=C(O)CF,6.5
cyano,N#CCOC(=O)CC#N,N#CCC(=O)O + N#CCO,6.6
peroxycarboxy,N#CCOC(=O)CC(=O)OO,N#CCO + O=C(O)CC(=O)OO,7.7
ethynyl,C#CCC(=O)OCC#N,C#CCC(=O)O + N#CCO,8.3
mercapto,N#CCOC(=O)CS,N#CCO + O=C(O)CS,9.0
vinyl,C=CCC(=O)OCC#N,C=CCC(=O)O + N#CCO,9.8
methyl,CCC(=O)OCC#N,CCC(=O)O + N#CCO,9.9
bromo,N#CCOC(=O)CBr,N#CCO + O=C(O)CBr,9.9
aminomethyl,N#CCOC(=O)CCN,N#CCO + NCCC(=O)O,10.0
isopropyl,CC(C)CC(=O)OCC#N,CC(C)CC(=O)O + N#CCO,10.1
ethyl,CCCC(=O)OCC#N,CCCC(=O)O + N#CCO,10.3
cyclopropyl,N#CCOC(=O)CC1CC1,N#CCO + O=C(O)CC1CC1,10.5
methylthio,CSCC(=O)OCC#N,CSCC(=O)O + N#CCO,11.0
benzyl,N#CCOC(=O)CCc1ccccc1,N#CCO + O=C(O)CCc1ccccc1,12.7
tert-butyl,CC(C)(C)CC(=O)OCC#N,CC(C)(C)CC(=O)O + N#CCO,13.0

**Proton affinity**

substituent,molecule,product,proton affinity (kJ/mol)
cyano,CC(C)(C)c1cccc(C(=O)CC#N)c1,CC(C)(C)c1cccc(C(=[OH+])CC#N)c1,821.7
trifluoromethyl,CC(C)(C)c1cccc(C(=O)CC(F)(F)F)c1,CC(C)(C)c1cccc(C(=[OH+])CC(F)(F)F)c1,848.9
nitro,CC(C)(C)c1cccc(C(=O)C[N+](=O)[O-])c1,CC(C)(C)c1cccc(C(=[OH+])C[N+](=O)[O-])c1,852.2
bromo,CC(C)(C)c1cccc(C(=O)CBr)c1,CC(C)(C)c1cccc(C(=[OH+])CBr)c1,868.1
fluoro,CC(C)(C)c1cccc(C(=O)CF)c1,CC(C)(C)c1cccc(C(=[OH+])CF)c1,869.4
chloro,CC(C)(C)c1cccc(C(=O)CCl)c1,CC(C)(C)c1cccc(C(=[OH+])CCl)c1,869.4
hydroxymethyl,CC(C)(C)c1cccc(C(=O)CCO)c1,CC(C)(C)c1cccc(C(=[OH+])CCO)c1,870.0
methylsulfonyl,CC(C)(C)c1cccc(C(=O)CS(C)(=O)=O)c1,CC(C)(C)c1cccc(C(=[OH+])CS(C)(=O)=O)c1,871.6
methyl,CCC(=O)c1cccc(C(C)(C)C)c1,CCC(=[OH+])c1cccc(C(C)(C)C)c1,876.3
ethyl,CCCC(=O)c1cccc(C(C)(C)C)c1,CCCC(=[OH+])c1cccc(C(C)(C)C)c1,882.6
tert-butyl,CC(C)(C)CC(=O)c1cccc(C(C)(C)C)c1,CC(C)(C)CC(=[OH+])c1cccc(C(C)(C)C)c1,883.1
ethynyl,C#CCC(=O)c1cccc(C(C)(C)C)c1,C#CCC(=[OH+])c1cccc(C(C)(C)C)c1,885.1
mercapto,CC(C)(C)c1cccc(C(=O)CS)c1,CC(C)(C)c1cccc(C(=[OH+])CS)c1,887.4
acetoxy,CC(=O)OCC(=O)c1cccc(C(C)(C)C)c1,CC(=O)OCC(=[OH+])c1cccc(C(C)(C)C)c1,892.5
vinyl,C=CCC(=O)c1cccc(C(C)(C)C)c1,C=CCC(=[OH+])c1cccc(C(C)(C)C)c1,893.8
methylthio,CSCC(=O)c1cccc(C(C)(C)C)c1,CSCC(=[OH+])c1cccc(C(C)(C)C)c1,898.0
carboxy,CC(C)(C)c1cccc(C(=O)CC(=O)O)c1,CC(C)(C)c1cccc(C(=[OH+])CC(=O)O)c1,899.9
acetyl,CC(=O)CC(=O)c1cccc(C(C)(C)C)c1,CC(=O)CC(=[OH+])c1cccc(C(C)(C)C)c1,907.8
amino,CC(C)(C)c1cccc(C(=O)CN)c1,CC(C)(C)c1cccc(C(=[OH+])CN)c1,922.4
carbamoyl,CC(C)(C)c1cccc(C(=O)CC(N)=O)c1,CC(C)(C)c1cccc(C(=[OH+])CC(N)=O)c1,923.0